Tautomeric equilibria (calculated, isolated molecules, 298.15 K, ±1.2 kJ/mol)

tautomer A	tautomer B	ΔH (A to B) (kJ/mol)	ΔG (A to B) (kJ/mol)	B at equilibrium (%)
CC([SiH3])CC=O	CC([SiH3])C=CO	33	32	<1